## Bond strengths (computed, gas phase, 298.15 K, machine-learned potential, ±2 kJ/mol)

### N#CC(O)(CF)Cc1ccc(C(F)(F)F)cc1

bond,radicals formed,bond dissociation enthalpy (kJ/mol)
C-C,[C]#N + O[C](CF)Cc1ccc(C(F)(F)F)cc1,463.7
C-O,N#C[C](CF)Cc1ccc(C(F)(F)F)cc1 + hydroxyl radical ([OH]),361.0
C-C,N#C[C](O)Cc1ccc(C(F)(F)F)cc1 + [CH2]F,330.2
C-F,[CH2]C(O)(C#N)Cc1ccc(C(F)(F)F)cc1 + fluorine atom ([F]),470.4
C-C,N#C[C](O)CF + [CH2]c1ccc(C(F)(F)F)cc1,281.2
C-C,[CH2]C(O)(C#N)CF + FC(F)(F)c1cc[c]cc1,440.3
C-C,N#CC(O)(CF)Cc1cc[c]cc1 + F[C](F)F,460.8
C-F,N#CC(O)(CF)Cc1ccc([C](F)F)cc1 + fluorine atom ([F]),497.3
O-H,N#CC([O])(CF)Cc1ccc(C(F)(F)F)cc1 + hydrogen atom ([H]),456.5
C-H,N#CC(O)([CH]F)Cc1ccc(C(F)(F)F)cc1 + hydrogen atom ([H]),426.5
C-H,N#CC(O)([CH]c1ccc(C(F)(F)F)cc1)CF + hydrogen atom ([H]),383.1
C-H,N#CC(O)(CF)Cc1[c]cc(C(F)(F)F)cc1 + hydrogen atom ([H]),472.9
C-H,N#CC(O)(CF)Cc1c[c]c(C(F)(F)F)cc1 + hydrogen atom ([H]),478.4

### N#CC(O)(CN)CCO

bond,radicals formed,bond dissociation enthalpy (kJ/mol)
C-C,[C]#N + NC[C](O)CCO,479.8
C-O,N#C[C](CN)CCO + hydroxyl radical ([OH]),363.7
C-C,N#C[C](O)CCO + [CH2]N,304.4
C-N,[CH2]C(O)(C#N)CCO + amino radical ([NH2]),375.7
C-C,N#C[C](O)CN + [CH2]CO,335.3
C-C,[CH2]C(O)(C#N)CN + [CH2]O,375.3
C-O,[CH2]CC(O)(C#N)CN + hydroxyl radical ([OH]),398.1
O-H,N#CC([O])(CN)CCO + hydrogen atom ([H]),459.3
C-H,N#CC(O)([CH]N)CCO + hydrogen atom ([H]),391.2
N-H,N#CC(O)(C[NH])CCO + hydrogen atom ([H]),426.5
C-H,N#CC(O)([CH]CO)CN + hydrogen atom ([H]),425.2
C-H,N#CC(O)(CN)C[CH]O + hydrogen atom ([H]),401.3
O-H,N#CC(O)(CN)CC[O] + hydrogen atom ([H]),443.2

### N#CC(O)(CN)C[SiH3]

bond,radicals formed,bond dissociation enthalpy (kJ/mol)
C-C,[C]#N + NC[C](O)C[SiH3],468.3
C-O,N#C[C](CN)C[SiH3] + hydroxyl radical ([OH]),366.2
C-C,N#C[C](O)C[SiH3] + [CH2]N,306.8
C-N,[CH2]C(O)(C#N)C[SiH3] + amino radical ([NH2]),382.7
C-C,N#C[C](O)CN + [CH2][SiH3],318.5
C-Si,[CH2]C(O)(C#N)CN + [SiH3],367.8
O-H,N#CC([O])(CN)C[SiH3] + hydrogen atom ([H]),461.4
C-H,N#CC(O)([CH]N)C[SiH3] + hydrogen atom ([H]),394.8
N-H,N#CC(O)(C[NH])C[SiH3] + hydrogen atom ([H]),428.0
C-H,N#CC(O)([CH][SiH3])CN + hydrogen atom ([H]),412.3
Si-H,N#CC(O)(CN)C[SiH2] + hydrogen atom ([H]),388.9

### N#CC(O)(CO)C1CO1

bond,radicals formed,bond dissociation enthalpy (kJ/mol)
C-C,[C]#N + OC[C](O)C1CO1,458.9
C-O,N#C[C](CO)C1CO1 + hydroxyl radical ([OH]),360.8
C-C,N#C[C](O)C1CO1 + [CH2]O,312.0
C-O,[CH2]C(O)(C#N)C1CO1 + hydroxyl radical ([OH]),406.1
C-C,N#C[C](O)CO + [CH]1CO1,357.3
O-H,N#CC([O])(CO)C1CO1 + hydrogen atom ([H]),459.7
C-H,N#CC(O)([CH]O)C1CO1 + hydrogen atom ([H]),402.7
O-H,N#CC(O)(C[O])C1CO1 + hydrogen atom ([H]),450.4
C-H,N#CC(O)(CO)[C]1CO1 + hydrogen atom ([H]),439.3
C-H,N#CC(O)(CO)C1[CH]O1 + hydrogen atom ([H]),438.3

### N#CC(O)(COC(F)(F)F)C(N)=O

bond,radicals formed,bond dissociation enthalpy (kJ/mol)
C-C,[C]#N + NC(=O)[C](O)COC(F)(F)F,418.9
C-O,N#C[C](COC(F)(F)F)C(N)=O + hydroxyl radical ([OH]),353.3
C-C,N#C[C](O)C(N)=O + [CH2]OC(F)(F)F,287.3
C-O,[CH2]C(O)(C#N)C(N)=O + [O]C(F)(F)F,411.5
C-O,N#CC(O)(C[O])C(N)=O + F[C](F)F,427.9
C-F,N#CC(O)(CO[C](F)F)C(N)=O + fluorine atom ([F]),535.5
C-C,N#C[C](O)COC(F)(F)F + N[C]=O,317.6
C-N,N#CC(O)([C]=O)COC(F)(F)F + amino radical ([NH2]),444.1
O-H,N#CC([O])(COC(F)(F)F)C(N)=O + hydrogen atom ([H]),463.1
C-H,N#CC(O)([CH]OC(F)(F)F)C(N)=O + hydrogen atom ([H]),422.8
N-H,N#CC(O)(COC(F)(F)F)C([NH])=O + hydrogen atom ([H]),495.7

### N#CC(O)(CS)C1CCC1

bond,radicals formed,bond dissociation enthalpy (kJ/mol)
C-C,[C]#N + O[C](CS)C1CCC1,471.0
C-O,N#C[C](CS)C1CCC1 + hydroxyl radical ([OH]),362.1
C-C,N#C[C](O)C1CCC1 + [CH2]S,305.9
C-S,[CH2]C(O)(C#N)C1CCC1 + sulfanyl radical ([SH]),328.5
C-C,N#C[C](O)CS + [CH]1CCC1,341.6
O-H,N#CC([O])(CS)C1CCC1 + hydrogen atom ([H]),460.0
C-H,N#CC(O)([CH]S)C1CCC1 + hydrogen atom ([H]),407.2
S-H,N#CC(O)(C[S])C1CCC1 + hydrogen atom ([H]),369.8
C-H,N#CC(O)(CS)[C]1CCC1 + hydrogen atom ([H]),420.1
C-H,N#CC(O)(CS)C1[CH]CC1 + hydrogen atom ([H]),419.7
C-H,N#CC(O)(CS)C1C[CH]C1 + hydrogen atom ([H]),420.0

### N#CC(O)(CS)CCO

bond,radicals formed,bond dissociation enthalpy (kJ/mol)
C-C,[C]#N + OCC[C](O)CS,462.6
C-O,N#C[C](CS)CCO + hydroxyl radical ([OH]),376.6
C-C,N#C[C](O)CCO + [CH2]S,301.0
C-S,[CH2]C(O)(C#N)CCO + sulfanyl radical ([SH]),322.0
C-C,N#C[C](O)CS + [CH2]CO,338.9
C-C,[CH2]C(O)(C#N)CS + [CH2]O,376.2
C-O,[CH2]CC(O)(C#N)CS + hydroxyl radical ([OH]),397.7
O-H,N#CC([O])(CS)CCO + hydrogen atom ([H]),465.0
C-H,N#CC(O)([CH]S)CCO + hydrogen atom ([H]),396.8
S-H,N#CC(O)(C[S])CCO + hydrogen atom ([H]),369.5
C-H,N#CC(O)([CH]CO)CS + hydrogen atom ([H]),424.7
C-H,N#CC(O)(CS)C[CH]O + hydrogen atom ([H]),394.2
O-H,N#CC(O)(CS)CC[O] + hydrogen atom ([H]),446.6

### N#CC(O)(Cc1ccc(F)cc1)C(F)F

bond,radicals formed,bond dissociation enthalpy (kJ/mol)
C-C,[C]#N + O[C](Cc1ccc(F)cc1)C(F)F,459.2
C-O,N#C[C](Cc1ccc(F)cc1)C(F)F + hydroxyl radical ([OH]),365.6
C-C,N#C[C](O)C(F)F + [CH2]c1ccc(F)cc1,292.7
C-C,[CH2]C(O)(C#N)C(F)F + Fc1cc[c]cc1,445.4
C-F,N#CC(O)(Cc1cc[c]cc1)C(F)F + fluorine atom ([F]),529.2
C-C,N#C[C](O)Cc1ccc(F)cc1 + F[CH]F,334.4
C-F,N#CC(O)([CH]F)Cc1ccc(F)cc1 + fluorine atom ([F]),504.0
O-H,N#CC([O])(Cc1ccc(F)cc1)C(F)F + hydrogen atom ([H]),462.7
C-H,N#CC(O)([CH]c1ccc(F)cc1)C(F)F + hydrogen atom ([H]),386.9
C-H,N#CC(O)(Cc1[c]cc(F)cc1)C(F)F + hydrogen atom ([H]),474.7
C-H,N#CC(O)(Cc1c[c]c(F)cc1)C(F)F + hydrogen atom ([H]),483.5
C-H,N#CC(O)(Cc1ccc(F)cc1)[C](F)F + hydrogen atom ([H]),433.9